# Reaction energies, computed (gas phase, 298.15 K, from a machine-learned potential, ±0.9 kcal/mol)

| reaction | type | reaction enthalpy (kcal/mol) |
| --- | --- | --- |
| OCCOCCc1cc(C(F)(F)F)ccn1 + O[N+](=O)[O-] ⇌ O=[N+]([O-])c1cnc(CCOCCO)cc1C(F)(F)F + O | nitration of the aromatic ring with nitric acid | -20.1 |
| OCCOCc1cscn1 + O[N+](=O)[O-] ⇌ O=[N+]([O-])c1nc(COCCO)cs1 + O | nitration of the aromatic ring with nitric acid | -23.6 |